Conformers (computed, gas phase, atoms numbered as in the SMILES, hydrogens last, machine-learned potential, ±0.1 kcal/mol):

N#CNc1ccc(O)cc1/C=N\O:

conformer	shape	energy above the lowest (kcal/mol)
1	C2-N3-C4-C5 3°; C6-C7-O8-H17 0°; C9-C10-C11-N12 135°; C11-N12-O13-H20 -176°; hydrogen bond N3-H···O13 1.86 Å	0.00
2	C2-N3-C4-C5 3°; C6-C7-O8-H17 180°; C9-C10-C11-N12 135°; C11-N12-O13-H20 -177°; hydrogen bond N3-H···O13 1.86 Å	0.26
3	C2-N3-C4-C5 -4°; C6-C7-O8-H17 0°; C9-C10-C11-N12 -40°; C11-N12-O13-H20 -177°	3.13

N#CNc1ccnc(N)c1Cl:

conformer	shape	energy above the lowest (kcal/mol)
1	C2-N3-C4-C5 -1°; N7-C8-N9-H15 -159°	0.00
2	C2-N3-C4-C5 137°; N7-C8-N9-H15 -16°	5.32

N#CNc1cncc2n[nH]c(CN)c12:

conformer	shape	energy above the lowest (kcal/mol)
1	C2-N3-C4-C5 4°; N10-C11-C12-N13 -136°; C11-C12-N13-H21 65°; hydrogen bond N3-H···N13 1.94 Å	0.00
2	C2-N3-C4-C5 133°; N10-C11-C12-N13 19°; C11-C12-N13-H21 -160°	2.58
3	C2-N3-C4-C5 -128°; N10-C11-C12-N13 66°; C11-C12-N13-H21 -172°	3.68
4	C2-N3-C4-C5 0°; N10-C11-C12-N13 24°; C11-C12-N13-H21 77°	4.54

N#CNc1nnc(C(N)=O)s1:

conformer	shape	energy above the lowest (kcal/mol)
1	C2-N3-C4-N5 -177°; N6-C7-C8-N9 0°; C7-C8-N9-H13 -1°	0.00
2	C2-N3-C4-N5 0°; N6-C7-C8-N9 1°; C7-C8-N9-H13 -1°	2.63

N#CNc1nnccc1C(=O)O:

conformer	shape	energy above the lowest (kcal/mol)
1	C2-N3-C4-N5 1°; C8-C9-C10-O11 180°; C9-C10-O12-H16 180°; hydrogen bond N3-H···O11 1.91 Å	0.00
2	C2-N3-C4-N5 1°; C8-C9-C10-O11 0°; C9-C10-O12-H16 -180°	3.00
3	C2-N3-C4-N5 144°; C8-C9-C10-O11 -33°; C9-C10-O12-H16 177°	5.31
4	C2-N3-C4-N5 143°; C8-C9-C10-O11 146°; C9-C10-O12-H16 178°	5.67
5	C2-N3-C4-N5 0°; C8-C9-C10-O11 167°; C9-C10-O12-H16 -6°; hydrogen bond N3-H···O11 1.88 Å	7.07

N#COB(O)[C@@H]1OC[C@H](/C=N\O)N1C(=O)c1nnc(C#N)s1:

conformer	shape	energy above the lowest (kcal/mol)
1	C2-O3-B4-O5 -8°; O3-B4-O5-H23 -177°; O3-B4-C6-O7 91°; C8-C9-C10-N11 73°; C10-N11-O12-H29 178°	0.00
2	C2-O3-B4-O5 12°; O3-B4-O5-H23 -175°; O3-B4-C6-O7 161°; C8-C9-C10-N11 -76°; C10-N11-O12-H29 -179°; hydrogen bond O5-H···O7 2.27 Å	1.23
3	C2-O3-B4-O5 -1°; O3-B4-O5-H23 -178°; O3-B4-C6-O7 156°; C8-C9-C10-N11 65°; C10-N11-O12-H29 177°	2.12